Electron affinities of radicals (computed, isolated molecules, 298.15 K, machine-learned potential, ±0.02 eV)

{"radical": "CC(C)(C)N([CH]C#N)C(=O)O", "anion": "CC(C)(C)N([CH-]C#N)C(=O)O", "electron_affinity_ev": 1.815}
{"radical": "CC(C)(C)N(CC#N)C([O])=O", "anion": "CC(C)(C)N(CC#N)C(=O)[O-]", "electron_affinity_ev": 3.819}